Computed heats of reaction (gas phase, 298.15 K, machine-learned potential, ±0.03 eV)

reaction	heat of reaction (eV)
C1CC2CNCC2O1 + ClCl -> ClC1NCC2CCOC21 + Cl	-1.534